**Computed reaction enthalpies from bond strengths (isolated molecules, 298.15 K, bond dissociation enthalpies in kJ/mol, ±2 kJ/mol)**

COP(=O)(CC=CCCO)OC + hydrogen fluoride, F -> fluoromethane, CF + COP(=O)(O)CC=CCCO; broken C-O in COP(=O)(CC=CCCO)OC 386.6, F-H in hydrogen fluoride, F 570.3; formed C-F in fluoromethane, CF 461.5, O-H in COP(=O)(O)CC=CCCO 498.7; ΔH 956.9 - 960.2 = -3.3 kJ/mol

CP(C)(=O)CC=CCCc1ccccc1 + hydrogen, [H][H] -> CCC=CCP(C)(C)=O + benzene, c1ccccc1; broken C-C in CP(C)(=O)CC=CCCc1ccccc1 440.8, H-H in hydrogen, [H][H] 435.4; formed C-H in CCC=CCP(C)(C)=O 425.6, C-H in benzene, c1ccccc1 471.0; ΔH 876.2 - 896.6 = -20.4 kJ/mol

CS(=O)(=O)CC=CCC1CC1 + bromine, BrBr -> bromocyclopropane, BrC1CC1 + CS(=O)(=O)CC=CCBr; broken C-C in CS(=O)(=O)CC=CCC1CC1 352.1, Br-Br in bromine, BrBr 192.5; formed C-Br in bromocyclopropane, BrC1CC1 324.3, C-Br in CS(=O)(=O)CC=CCBr 234.6; ΔH 544.6 - 558.9 = -14.3 kJ/mol